Effects of one substituent, computed (gas phase, 298.15 K, ±0.6 kcal/mol)

Bond dissociation enthalpy

substituent      molecule                   product                             bond dissociation enthalpy (kcal/mol)
ethyl            CCCOC(=O)C(N)OC(C)=O       CCCOC(=O)C([NH])OC(C)=O + [H]       103.5
methoxycarbonyl  COC(=O)COC(=O)C(N)OC(C)=O  COC(=O)COC(=O)C([NH])OC(C)=O + [H]  103.7
acetyl           CC(=O)COC(=O)C(N)OC(C)=O   CC(=O)COC(=O)C([NH])OC(C)=O + [H]   103.8
amino            CC(=O)OC(N)C(=O)OCN        CC(=O)OC([NH])C(=O)OCN + [H]        103.9
acetoxy          CC(=O)OCOC(=O)C(N)OC(C)=O  CC(=O)OCOC(=O)C([NH])OC(C)=O + [H]  104.1
vinyl            C=CCOC(=O)C(N)OC(C)=O      C=CCOC(=O)C([NH])OC(C)=O + [H]      104.2
acetamido        CC(=O)NCOC(=O)C(N)OC(C)=O  CC(=O)NCOC(=O)C([NH])OC(C)=O + [H]  104.4
carboxy          CC(=O)OC(N)C(=O)OCC(=O)O   CC(=O)OC([NH])C(=O)OCC(=O)O + [H]   104.4

substituent      molecule                   product                            bond dissociation enthalpy (kcal/mol)
amino            CN(C)c1ncccc1N             CN(C)c1nc[c]cc1N + [H]             113.5
isopropyl        CC(C)c1cccnc1N(C)C         CC(C)c1c[c]cnc1N(C)C + [H]         113.6
aminomethyl      CN(C)c1ncccc1CN            CN(C)c1nc[c]cc1CN + [H]            113.6
vinyl            C=Cc1cccnc1N(C)C           C=Cc1c[c]cnc1N(C)C + [H]           114.0
phenyl           CN(C)c1ncccc1-c1ccccc1     CN(C)c1nc[c]cc1-c1ccccc1 + [H]     114.0
difluoromethyl   CN(C)c1ncccc1C(F)F         CN(C)c1nc[c]cc1C(F)F + [H]         114.4
methoxycarbonyl  COC(=O)c1cccnc1N(C)C       COC(=O)c1c[c]cnc1N(C)C + [H]       114.8
nitro            CN(C)c1ncccc1[N+](=O)[O-]  CN(C)c1nc[c]cc1[N+](=O)[O-] + [H]  115.4

Proton affinity

substituent      molecule                    product                         proton affinity (kcal/mol)
cyano            N#CC(S)NC(=O)c1ccccc1       N#CC(S)NC(=[OH+])c1ccccc1       204.7
fluoro           O=C(NC(F)S)c1ccccc1         [OH+]=C(NC(F)S)c1ccccc1         207.3
trifluoromethyl  O=C(NC(S)C(F)(F)F)c1ccccc1  [OH+]=C(NC(S)C(F)(F)F)c1ccccc1  208.6
mercapto         O=C(NC(S)S)c1ccccc1         [OH+]=C(NC(S)S)c1ccccc1         211.0
ethyl            CCC(S)NC(=O)c1ccccc1        CCC(S)NC(=[OH+])c1ccccc1        215.8
acetyl           CC(=O)C(S)NC(=O)c1ccccc1    CC(=O)C(S)NC(=[OH+])c1ccccc1    217.5
isopropyl        CC(C)C(S)NC(=O)c1ccccc1     CC(C)C(S)NC(=[OH+])c1ccccc1     217.7
phenyl           O=C(NC(S)c1ccccc1)c1ccccc1  [OH+]=C(NC(S)c1ccccc1)c1ccccc1  217.9